Computed geometry of C=C(/C=C\Cl)C(C)(C)C, C8H13Cl (isolated molecules, Å, at the energy minimum)

22
C=C(/C=C\Cl)C(C)(C)C C8H13Cl
C 0.7761 1.7200 -0.7585
C 0.3973 0.7267 0.0539
C 0.4896 0.8864 1.5166
C 0.0981 1.9164 2.2686
Cl -0.6585 3.3530 1.6848
C -0.1157 -0.6212 -0.4384
C 0.8643 -1.7286 -0.0319
C -0.2673 -0.6482 -1.9554
C -1.4826 -0.8983 0.1959
H 1.1531 2.6486 -0.3571
H 0.7265 1.6296 -1.8327
H 0.8987 0.0561 2.0809
H 0.2118 1.9145 3.3410
H 0.9560 -1.8173 1.0500
H 0.5117 -2.6889 -0.4101
H 1.8544 -1.5394 -0.4466
H -0.9573 0.1226 -2.2983
H 0.6897 -0.5036 -2.4569
H -0.6623 -1.6167 -2.2623
H -1.8564 -1.8691 -0.1322
H -2.2044 -0.1347 -0.0952
H -1.4228 -0.9079 1.2840

Rotational constants (GHz): 2.559, 0.746, 0.704